## Proton affinity by substituent, computed (gas phase, 298.15 K, ±0.02 eV)

substituent,molecule,product,proton affinity (eV)
cyano,C=CC(O)C(=O)OCC#N,C=CC(O)C(=O)[OH+]CC#N,7.496
nitro,C=CC(O)C(=O)OC[N+](=O)[O-],C=CC(O)C(=O)[OH+]C[N+](=O)[O-],7.505
fluoro,C=CC(O)C(=O)OCF,C=CC(O)C(=O)[OH+]CF,7.684
chloro,C=CC(O)C(=O)OCCl,C=CC(O)C(=O)[OH+]CCl,7.725
bromo,C=CC(O)C(=O)OCBr,C=CC(O)C(=O)[OH+]CBr,7.764
hydroxy,C=CC(O)C(=O)OCO,C=CC(O)C(=O)[OH+]CO,7.871
methoxy,C=CC(O)C(=O)OCOC,C=CC(O)C(=O)[OH+]COC,7.959
formyl,C=CC(O)C(=O)OCC=O,C=CC(O)C(=O)[OH+]CC=O,7.976
methylthio,C=CC(O)C(=O)OCSC,C=CC(O)C(=O)[OH+]CSC,8.075
acetoxy,C=CC(O)C(=O)OCOC(C)=O,C=CC(O)C(=O)[OH+]COC(C)=O,8.140
acetyl,C=CC(O)C(=O)OCC(C)=O,C=CC(O)C(=O)[OH+]CC(C)=O,8.200
benzyl,C=CC(O)C(=O)OCCc1ccccc1,C=CC(O)C(=O)[OH+]CCc1ccccc1,8.317